Enthalpies of isomers (computed, gas phase, 298.15 K):

C9H18ClN3O3S (±1.1 kJ/mol)

| isomer | ΔH relative to the lowest isomer listed (kJ/mol) |
| --- | --- |
| CC(=O)NC[C@@H]1CC[C@](Cl)(S(N)(=O)=O)[C@H](N)C1 | 22.4 |
| CC(=O)NC[C@@H]1CC[C@@](Cl)(S(N)(=O)=O)[C@@H](N)C1 | 22.1 |
| CC(=O)NC[C@@H]1CC[C@](Cl)(S(N)(=O)=O)[C@@H](N)C1 | 7.5 |
| CC(=O)NC[C@@H]1CC[C@@](Cl)(S(N)(=O)=O)[C@H](N)C1 | 0.0 |

C14H16N2O (±3 kJ/mol)

| isomer | ΔH relative to the lowest isomer listed (kJ/mol) |
| --- | --- |
| N#Cc1ccc(CNC(=O)CC2CCC2)cc1 | 124.9 |
| C=C[C@@H](CCc1ccccc1)C(=O)NCC#N | 124.2 |
| CC(=O)Nc1ccc2cccc(N(C)C)c2c1 | 41.2 |
| CCOc1nc(N)cc2c3c(ccc12)CCC3 | 0.0 |

C12H15NO2 (±3 kJ/mol)

| isomer | ΔH relative to the lowest isomer listed (kJ/mol) |
| --- | --- |
| O=C(NCC1CC1)c1cccc(CO)c1 | 141.1 |
| CC(=O)c1cccc(C(=O)CN(C)C)c1 | 128.9 |
| CC(=O)CC(=O)c1cccc(N(C)C)c1 | 120.4 |
| CC(=O)C[C@@H](NC(C)=O)c1ccccc1 | 26.0 |
| CCCC(=O)c1cccc(NC(C)=O)c1 | 19.1 |
| CCc1cccc(C(=O)CNC(C)=O)c1 | 17.3 |
| CC(C)CC(=O)c1cccc(C(N)=O)c1 | 2.1 |
| CC(C)c1cccc(C(=O)CC(N)=O)c1 | 0.0 |

C15H23N3O3S (±4 kJ/mol)

| isomer | ΔH relative to the lowest isomer listed (kJ/mol) |
| --- | --- |
| CC(C)(C)[C@@H]1CS[C@H](C(=O)Oc2ccnnc2)N[C@H]1CCO | 134.2 |
| NS(=O)(=O)[C@@H]1CCNC[C@H]2CCOC[C@]21Cc1cccnc1 | 91.4 |
| O=S(=O)(N[C@@]12CCN[C@H]1C[C@@H](CCO)CC2)c1cccnc1 | 63.6 |
| O=S(=O)(Nc1ncco1)[C@@]12CCNC[C@@H]1[C@H]1CCC[C@@H]1CC2 | 60.4 |
| CCNC[C@@]1(SC)CC[C@H]([C@@H](O)c2cncc(C(=O)O)n2)C1 | 0.0 |

C7H12Cl2S (±0.8 kJ/mol)

| isomer | ΔH relative to the lowest isomer listed (kJ/mol) |
| --- | --- |
| Cl[C@@H]1CCCSC[C@@H](Cl)C1 | 8.1 |
| Cl[C@@H]1CCCSC[C@H](Cl)C1 | 0.0 |

C16H17N5O2S (±1.4 kJ/mol)

| isomer | ΔH relative to the lowest isomer listed (kJ/mol) |
| --- | --- |
| N#C[C@@]1(CNCCCc2ccc3nsnc3c2)COC[C@@]1(O)C#N | 11.3 |
| N#C[C@@]1(CNCCCc2ccc3nsnc3c2)COC[C@]1(O)C#N | 0.0 |

C7H8N4O4S (±3 kJ/mol)

| isomer | ΔH relative to the lowest isomer listed (kJ/mol) |
| --- | --- |
| O=C(O[C@@H]1CCC[C@H]1[N+](=O)[O-])c1nnsn1 | 21.8 |
| CS(=O)(=O)Cc1onnc1Oc1ccn[nH]1 | 11.6 |
| CS(=O)(=O)c1c[nH]cc1OCc1nnno1 | 9.3 |
| CS(=O)(=O)[C@@H](C#N)Oc1cnc(NO)nc1 | 0.0 |

C7H16BNO3 (±2 kJ/mol)

| isomer | ΔH relative to the lowest isomer listed (kJ/mol) |
| --- | --- |
| OB(O)CO[C@@H]1CCCCNC1 | 184.7 |
| C[C@@H](O[C@H]1CCCNC1)B(O)O | 156.8 |
| CCO[C@@H]1CNC[C@@H](B(O)O)C1 | 154.5 |
| CC[C@@H]1C[C@@H](B(O)O)O[C@H]1NC | 127.1 |
| N[C@@]1(B(O)O)CCC[C@H](CO)C1 | 92.8 |
| C[C@@]1(CB(O)O)CC[C@@H](N)CO1 | 90.2 |
| CC(C)CC(=O)N(C)CB(O)O | 62.6 |
| CC(C)(C)CNC(=O)CB(O)O | 0.0 |